Calculated deprotonation enthalpies (gas phase, 298.15 K, from a machine-learned potential, ±0.5 kcal/mol):

**O=C(O)NOC(F)(F)F**

ion formed: atom; deprotonation enthalpy (kcal/mol)
- O=C([O-])NOC(F)(F)F: O; 327.2
- O=C(O)[N-]OC(F)(F)F: N; 332.5

**CC(=O)OCN=CCF**

- [CH2-]C(=O)OCN=CCF: C; 365.3

**C=NC(=O)CC#N**

- C=NC(=O)[CH-]C#N: C; 333.2

**CSC(C)C[N+](=O)[O-]**

- CSC(C)[CH-][N+](=O)[O-]: C; 348.2

**CN(C)C1CC(=O)OC1=O**

- CN(C)C1[CH-]C(=O)OC1=O: C; 346.1
- CN(C)[C-]1CC(=O)OC1=O: C; 349.0